Computed binding of pairs of molecules (gas phase, best geometry found, against the relaxed molecules far apart, ±0.1 kcal/mol)

pair	interaction energy (kcal/mol)
CC=C=CCCl with methylamine, CN	-4.0
C/C=C/F with ethanol, CCO	-4.1
N#C[C@@H]1C=CC1 with benzene, c1ccccc1	-4.6
C#CCC[SiH2]Br with water, O	-5.3
C[P@@H]CO with pyrrole, c1cc[nH]c1	-6.1
CC[C@@H](C)S with hydrogen fluoride, F	-7.3
methoxide, C[O-] with cyclopentane, C1CCCC1	-11.4
O=C[C@@H]1CCN1 with OC=O	-14.4